## Reaction energies, calculated (isolated molecules, 298.15 K, from a machine-learned potential, ±0.7 kcal/mol)

reaction	heat of reaction (kcal/mol)	Gibbs energy of reaction (kcal/mol)
CC(=O)Nc1cncc(O)c1 + water (O) = acetic acid (CC(=O)O) + Nc1cncc(O)c1	1.6	0.3
CC(=O)Nc1cncc(O)c1 + nitric acid (O[N+](=O)[O-]) = CC(=O)Nc1cncc(O)c1[N+](=O)[O-] + water (O)	-27.7	-25.4